Geometry, calculated (isolated molecules, Å, at the energy minimum)

21
C9H7F3OS
H -2.1306 -3.3018 -1.0936
C 0.3753 1.2894 0.9272
C -0.3621 2.7057 -0.9889
H -1.6981 -3.8549 1.4375
C -1.2723 -3.0469 0.8675
C -0.1846 2.4048 0.4659
H 2.7425 -1.0656 -0.0578
H 0.9695 0.4370 -0.9587
H -0.5475 3.1695 1.1356
C 0.0043 -1.0536 0.1558
C -1.4790 -2.7372 -0.4455
C 0.8980 0.1561 0.0939
F -1.0528 1.7501 -1.6326
S -0.1870 -1.9539 1.6131
F 0.8082 2.8239 -1.6370
C -0.7438 -1.5913 -0.8542
H -0.7745 -1.1673 -1.8468
H 0.4670 1.1646 1.9982
F -1.0236 3.8522 -1.1590
C 2.3002 -0.2430 0.5300
O 2.8910 0.2622 1.4494
SMILES: O=C[C@H](/C=C\C(F)(F)F)c1cccs1

22
C9H11NO
C -0.2690 -1.1297 -1.3323
C 0.4139 0.9329 -0.0835
C 0.1331 -2.5489 -0.9213
H -1.9712 -0.1783 -2.3883
H -0.5435 -2.9200 -0.1521
H -0.4489 2.3767 2.9386
O -2.3111 -2.1419 -2.1067
H 0.4421 -0.7376 -2.0659
H -1.5674 1.5432 1.8546
C -0.5298 1.5949 2.1877
H -0.9999 -0.4533 0.6346
C 1.5027 -2.5846 -0.4134
H 0.0480 -3.2258 -1.7697
H 1.0963 1.1727 -0.8929
N 2.5919 -2.5928 -0.0265
H -0.2900 0.6403 2.6579
H 1.2070 3.6546 1.8247
H 1.8587 3.1227 0.1780
C 1.1947 2.9427 1.0121
C -1.6274 -1.1542 -2.0045
C -0.3209 -0.1835 -0.1679
C 0.3909 1.8699 1.0370
SMILES: C=C(C)/C=C/[C@H](C=O)CC#N

22
C9H11NO
H 0.0868 1.1795 -0.3944
H 2.9802 0.2340 -0.7684
H 2.5165 1.8968 -0.4694
H -3.0693 0.8762 0.6346
C -2.3321 0.3290 0.0634
H -0.7082 -0.7019 2.6085
H -2.2680 0.5298 -0.9973
C 0.8468 0.5890 -0.9121
N 2.1286 0.3760 2.2709
H -0.1592 0.9005 -2.8580
C 2.2238 0.8621 -0.2992
O 1.7815 1.4212 -2.9656
C -0.5533 -1.3611 -0.1153
H -2.4502 -0.3685 2.5846
C 2.1985 0.5950 1.1379
C 0.8213 1.0101 -2.3627
C -1.5528 -0.5881 0.6457
H 1.1598 -1.5549 -1.2920
H -1.8399 -1.9927 2.2376
C 0.4781 -0.8642 -0.8065
H -0.6393 -2.4410 -0.0468
C -1.6495 -0.9266 2.1049
SMILES: C=C(C)/C=C\[C@H](C=O)CC#N

44
C14H23N7
H 3.2725 -1.1393 2.5356
C 2.4612 -1.5347 0.7096
H -0.3391 -1.2389 1.4907
C 2.3372 -0.8978 2.0224
H -0.6015 2.8152 0.5056
C -1.6173 -2.0361 -0.6694
H -2.2750 -0.4362 -4.0358
C 1.1698 -1.5095 2.8282
H -2.4534 -2.2204 -0.0178
H 0.8338 2.2461 2.1008
N -0.1365 -1.0094 2.4599
C -0.5747 -2.8912 -0.9522
H 0.0229 0.6475 3.6882
C 0.8220 1.1883 1.7830
H 2.0169 1.0057 -1.1966
C -1.3505 -0.8825 -1.4398
H -2.2562 1.1881 -4.7450
H -0.2580 2.2940 -1.1255
H 1.1911 -2.5941 2.7311
H 2.6961 1.0466 2.8296
H 1.8424 2.6024 -0.4269
C -2.1231 0.4076 -1.4886
N -0.2331 -1.0231 -2.1438
C 1.8544 1.5186 -0.2465
C -1.8912 1.2611 -0.2346
N 0.2072 -2.2573 -1.8470
H -3.6107 0.6917 -3.7356
H -2.0988 0.6521 0.6455
N 2.6470 -2.0703 -0.2989
N 2.8966 1.2061 0.7363
H -1.1934 0.7907 2.4405
C 2.2451 0.6508 1.9168
H 1.3329 -1.2720 3.8817
H 1.1361 -2.5199 -2.1228
C -0.5198 1.9234 -0.1339
N -1.8708 1.1878 -2.6937
H -0.3386 -3.8797 -0.5999
H -3.1870 0.1542 -1.4930
C -2.5312 0.6149 -3.8620
N 0.5847 1.0881 0.3479
H -2.6334 2.0611 -0.2598
H -0.8728 1.1633 -2.8690
H 3.5814 0.5744 0.3485
C -0.1854 0.4322 2.6363
SMILES: CN[C@H](CCN1CN[C@H]2[C@@H]1CNC[C@H]2C#N)c1cc[nH]n1

44
C14H23N7
H 2.4548 -1.1260 0.3547
N 0.3941 -5.8566 0.0353
C 1.4589 -1.0983 -0.1213
H 0.6120 1.5451 1.7036
H 2.5424 -4.1182 -2.2215
H 1.2760 -0.6593 2.5473
H -2.8712 2.0149 -2.3365
C -2.7731 1.2224 -1.5930
C -1.5250 2.6979 0.6768
H 1.1073 3.0836 -0.1200
H -3.4333 1.4597 -0.7516
N -2.0227 1.8023 1.5273
H 2.1475 1.1711 0.9265
N 0.5727 -0.2009 0.6039
N -1.3733 1.0829 -1.2253
H -3.1157 0.2952 -2.0488
C 1.8761 -3.3483 -1.8368
N 0.4631 -2.3381 1.5653
H 2.5690 -3.5720 0.2069
C 0.9555 -4.8567 -0.1162
C 1.0558 1.1634 0.7828
H -1.4160 4.9337 0.6869
H -0.1587 -2.4247 -0.4669
H -2.7048 4.5785 3.0877
C 1.6695 -0.9182 -1.6103
N 2.5026 -2.0486 -2.0287
C -2.3528 3.8638 2.3654
H -1.2394 0.3068 -0.5868
H 2.7759 -1.9424 -2.9947
N -2.5177 2.5357 2.5421
C 0.4307 -0.9013 1.8865
C 0.6821 2.1047 -0.3554
H -0.4961 -0.6014 2.3746
H 0.9124 -3.4436 -2.3580
H 1.1237 1.7764 -1.2957
H 2.2181 -0.0035 -1.8283
C -0.8259 2.2718 -0.5925
H -2.9745 2.0694 3.3028
H -0.9467 3.0940 -1.3052
C 0.7570 -2.4153 0.1389
C 1.6236 -3.5740 -0.3365
H -0.4238 -2.7723 1.7724
C -1.7074 4.0128 1.1597
H 0.6973 -0.8661 -2.1173
SMILES: CN[C@H](CCN1CN[C@@H]2[C@@H](C#N)CNC[C@H]21)c1cc[nH]n1

30
C11H17FO
H 1.7667 2.1109 1.6602
H -0.3473 -0.9689 1.9138
F -1.9796 -0.0362 -1.3462
C 0.1633 -0.2879 -2.2960
H -2.0543 2.0704 0.2263
H 1.9149 0.6488 2.6515
H 0.1970 -3.4063 -1.0571
C 0.9030 0.3555 0.7637
C -1.3460 1.4798 0.8069
C -0.3805 -1.4603 -0.2120
H 1.1867 0.0574 -2.1285
H 1.5066 -2.2383 -0.9316
O 0.1120 1.5394 2.7401
C -0.2037 0.9995 -0.0881
C -0.8007 2.2963 1.9631
H -0.2779 0.3172 -3.0858
H -1.5957 2.6015 2.6399
C 0.1660 -1.7915 -2.5552
H 1.8082 0.2532 0.1562
C 0.3443 -1.0394 1.0750
H -0.2993 3.1999 1.5904
H -1.3454 -1.9219 -0.0064
C 1.2531 1.1947 1.9802
H -0.8208 -2.1053 -2.8987
H -1.8969 0.6282 1.2082
H 0.1809 1.8454 -0.6645
H 0.8982 -2.1028 -3.2984
C -0.6255 -0.1462 -1.0014
C 0.4430 -2.3508 -1.1602
H 1.1297 -1.7422 1.3545
SMILES: F[C@]12CCC[C@H]1C[C@@H]1COCC[C@@H]12